## Calculated bond dissociation enthalpy by substituent (isolated molecules, 298.15 K, from a machine-learned potential, ±0.6 kcal/mol)

| substituent | molecule | product | bond dissociation enthalpy (kcal/mol) |
| --- | --- | --- | --- |
| phenoxy | CC(=O)CNC(Oc1ccccc1)C(=O)O | CC(=O)C[NH] + O=C(O)[CH]Oc1ccccc1 | 75.5 |
| 2-hydroxyethyl | CC(=O)CNC(CCO)C(=O)O | CC(=O)C[NH] + O=C(O)[CH]CCO | 77.7 |
| vinyl | C=CC(NCC(C)=O)C(=O)O | C=C[CH]C(=O)O + CC(=O)C[NH] | 63.9 |
| H | CC(=O)CNCC(=O)O | CC(=O)C[NH] + [CH2]C(=O)O | 78.8 |
| methylsulfonyl | CC(=O)CNC(C(=O)O)S(C)(=O)=O | CC(=O)C[NH] + CS(=O)(=O)[CH]C(=O)O | 83.6 |